Conformers of C(=N\[C@@H]1CC[C@@H]2CC[C@@H]2C1)/c1ccc2ncccc2c1 (computed, gas phase, atoms numbered as in the SMILES, hydrogens last, from a machine-learned potential, ±0.1 kcal/mol):

| conformer | shape | ΔE (kcal/mol) |
| --- | --- | --- |
| 1 | C1-N2-C3-C4 -121°; N2-C1-C11-C12 0° | 0.00 |
| 2 | C1-N2-C3-C4 -123°; N2-C1-C11-C12 180° | 0.78 |
| 3 | C1-N2-C3-C4 -124°; N2-C1-C11-C12 3° | 2.38 |
| 4 | C1-N2-C3-C4 -132°; N2-C1-C11-C12 -1° | 2.40 |
| 5 | C1-N2-C3-C4 60°; N2-C1-C11-C12 1° | 2.98 |